# Tautomers, computed (isolated molecules, 298.15 K, ±0.5 kcal/mol)

| tautomer A | tautomer B | ΔH (A to B) (kcal/mol) | ΔG (A to B) (kcal/mol) | B at equilibrium (%) |
| --- | --- | --- | --- | --- |
| CC(C)(C=C(O)O)C(N)=O | CC(C)(CC(=O)O)C(N)=O | -19.5 | -19.9 | >99 |
| CC(C)(C=C(O)O)C(=N)O | CC(C)(CC(=O)O)C(N)=O | -34.2 | -34.9 | >99 |
| CC(C)(CC(=O)O)C(=N)O | CC(C)(CC(=O)O)C(N)=O | -11.8 | -11.7 | >99 |
| CC(C)(C=C(O)O)C1CC1 | CC(C)(CC(=O)O)C1CC1 | -25.1 | -25.4 | >99 |